# Geometry, calculated (gas phase, Å, at the energy minimum)

13
C6H4O3
H -2.1093 0.3763 -2.0015
C 0.5995 -0.3242 0.5795
H 2.1620 0.0981 2.0287
H -1.4847 -1.9303 -1.2891
C 0.3714 0.9717 0.2927
O -0.8885 2.5211 -0.9729
C 1.6224 -0.7440 1.5670
O -0.0664 -1.3492 0.0103
C -1.3360 0.2114 -1.2678
H 0.9444 1.7412 0.7896
C -0.6482 1.3596 -0.6849
C -1.0181 -1.0395 -0.9002
O 1.8516 -1.8920 1.8486

Structure: O=Cc1cc(=O)cco1

18
C9H6O2S
O 1.4551 -0.0442 0.0991
S -2.4870 -0.1108 0.3348
H -1.7802 -1.6607 3.5035
C -0.5583 -0.8649 1.8410
H -1.0951 0.8867 -1.8580
C 2.4826 0.3155 -0.7070
C -1.7518 -1.1878 2.5348
H 0.4366 -1.0572 2.2088
H 3.4310 0.0904 -0.2457
C -0.7992 -0.2729 0.6262
H -3.9015 -0.9637 2.1180
C 2.3319 0.8754 -1.9136
O 0.7970 1.6476 -3.5408
H 3.1982 1.1365 -2.5008
C -2.8707 -0.8349 1.8348
C 0.1879 0.1731 -0.3438
C -0.0728 0.7329 -1.5445
C 0.9964 1.1390 -2.4467

Structure: O=c1ccoc(-c2cccs2)c1

18
C8H8O2
H 1.8287 2.3671 1.6430
C -1.3634 1.9224 0.4294
O 1.1312 0.6405 0.8848
C 0.9384 1.9395 1.2097
H 1.8244 -2.4284 -1.4488
H -1.2221 -1.8686 -1.3130
C -0.3267 -2.2908 -0.8847
C -0.2097 2.6016 1.0139
H -0.3909 -3.3392 -0.6407
H -1.9160 -0.0662 -0.2938
C -1.1090 0.5201 0.1163
H -0.2911 3.6397 1.2957
C 0.9881 -1.7528 -1.3632
O -2.4382 2.4716 0.2302
H 0.9623 -0.9499 -2.0840
C 0.4924 -1.4320 0.0288
H 1.0106 -1.9256 0.8391
C 0.0910 -0.0490 0.3370

Structure: O=c1ccoc(C2CC2)c1

21
C9H10O2
C 0.9962 0.2851 -0.3037
C 1.0997 1.8004 0.0064
H -3.2119 -2.1828 1.7700
H -3.2939 -0.0636 0.4513
H 2.6197 1.9567 -1.5561
C 0.8733 0.6656 -1.8014
H -0.1725 0.8013 -2.0716
C -0.0782 -0.5148 0.3335
C 0.0969 -1.6550 1.0286
H 0.1098 2.2170 0.1844
C -2.3132 -1.7335 1.3769
C -1.0237 -2.3768 1.6206
C 1.5371 2.0159 -1.4579
O -0.8992 -3.4145 2.2559
H 1.3565 0.0128 -2.5240
H 1.9496 -0.2060 -0.1151
H 1.0924 -2.0531 1.1550
H 1.7729 2.1025 0.8045
H 1.1794 2.9044 -1.9710
C -2.3823 -0.5964 0.6719
O -1.3088 0.0347 0.1418

Structure: O=c1ccoc(C2CCC2)c1

15
C6H6O3
H 0.2330 1.3564 -2.6807
H -1.7558 1.3923 1.4133
O -0.5865 0.8421 -0.9157
C 0.4468 0.7856 -1.7913
C -0.4574 0.1754 0.2598
H -1.7436 -1.3504 2.0217
O 2.7777 -1.2808 -0.0746
H -2.5634 0.1471 0.4717
H 0.6796 -1.0236 1.5493
C 1.5776 0.1035 -1.5699
H 2.3583 0.0984 -2.3143
C -1.6903 0.3517 1.0976
C 0.6337 -0.5337 0.5894
O -1.6783 -0.4253 2.2676
C 1.7685 -0.6386 -0.3240

Structure: O=c1ccoc(CO)c1

11
C5H3ClO2
H 1.3540 -1.7562 1.2725
H -1.0895 -1.3887 1.6679
Cl 1.9913 1.3696 -1.9470
C -0.3943 0.9320 -0.7716
C -0.5453 -0.8056 0.9419
O -2.4393 0.4664 0.3137
C -1.2514 0.2227 0.1771
O 1.5227 -0.3372 -0.1446
C 0.9050 0.6128 -0.8701
H -0.8134 1.7084 -1.3905
C 0.7602 -1.0242 0.7506

Structure: O=c1ccoc(Cl)c1